Bond strengths of CC(C)CCCCC(=O)O (calculated, isolated molecules, 298.15 K, ±0.5 kcal/mol)

{"bond": "C-C", "radicals_formed": "[CH2]CCC(C)C + [CH2]C(=O)O", "bond_dissociation_enthalpy_kcal_per_mol": 86.2}
{"bond": "C-C", "radicals_formed": "isopropyl radical (C[CH]C) + [CH2]CCCC(=O)O", "bond_dissociation_enthalpy_kcal_per_mol": 87.2}
{"bond": "C-C", "radicals_formed": "methyl radical ([CH3]) + C[CH]CCCCC(=O)O", "bond_dissociation_enthalpy_kcal_per_mol": 87.8}
{"bond": "C-C", "radicals_formed": "[CH2]C(C)C + [CH2]CCC(=O)O", "bond_dissociation_enthalpy_kcal_per_mol": 89.0}
{"bond": "C-C", "radicals_formed": "[CH2]CC(C)C + [CH2]CC(=O)O", "bond_dissociation_enthalpy_kcal_per_mol": 89.2}
{"bond": "C-C", "radicals_formed": "[CH2]CCCC(C)C + O=[C]O", "bond_dissociation_enthalpy_kcal_per_mol": 93.3}
{"bond": "C-H", "radicals_formed": "CC(C)CCC[CH]C(=O)O + hydrogen atom ([H])", "bond_dissociation_enthalpy_kcal_per_mol": 94.0}
{"bond": "C-H", "radicals_formed": "C[C](C)CCCCC(=O)O + hydrogen atom ([H])", "bond_dissociation_enthalpy_kcal_per_mol": 96.8}
{"bond": "C-H", "radicals_formed": "CC(C)C[CH]CCC(=O)O + hydrogen atom ([H])", "bond_dissociation_enthalpy_kcal_per_mol": 98.5}
{"bond": "C-H", "radicals_formed": "CC(C)[CH]CCCC(=O)O + hydrogen atom ([H])", "bond_dissociation_enthalpy_kcal_per_mol": 99.3}
{"bond": "C-H", "radicals_formed": "CC(C)CC[CH]CC(=O)O + hydrogen atom ([H])", "bond_dissociation_enthalpy_kcal_per_mol": 99.6}
{"bond": "C-H", "radicals_formed": "[CH2]C(C)CCCCC(=O)O + hydrogen atom ([H])", "bond_dissociation_enthalpy_kcal_per_mol": 101.7}
{"bond": "O-H", "radicals_formed": "CC(C)CCCCC([O])=O + hydrogen atom ([H])", "bond_dissociation_enthalpy_kcal_per_mol": 109.4}
{"bond": "C-O", "radicals_formed": "CC(C)CCCC[C]=O + hydroxyl radical ([OH])", "bond_dissociation_enthalpy_kcal_per_mol": 109.5}